Reaction enthalpies from bond strengths (computed, gas phase, 298.15 K, bond dissociation enthalpies in kJ/mol, ±1.9 kJ/mol)

CC(C)C1CC1N + methane, C -> methylamine, CN + isopropylcyclopropane, CC(C)C1CC1: ΔH 30.6 kJ/mol
  broken: N-C in CC(C)C1CC1N 399.9, C-H in methane, C 438.0
  formed: N-C in methylamine, CN 352.4, C-H in isopropylcyclopropane, CC(C)C1CC1 454.9